Calculated positions (Å), relaxed molecules. Atoms in the order of the SMILES, hydrogens last

| atom | x (Å) | y (Å) | z (Å) |
| --- | --- | --- | --- |
| C1 | 1.467 | -2.171 | 0.767 |
| O2 | 1.297 | -0.907 | 0.110 |
| C3 | 0.025 | -0.595 | -0.164 |
| O4 | -0.918 | -1.295 | 0.093 |
| C5 | -0.069 | 0.787 | -0.789 |
| C6 | -0.050 | 1.843 | 0.311 |
| N7 | -1.243 | 0.888 | -1.659 |
| N8 | -2.331 | 0.832 | -1.071 |
| N9 | -3.387 | 0.815 | -0.667 |
| H10 | 0.929 | -2.178 | 1.711 |
| H11 | 2.533 | -2.274 | 0.929 |
| H12 | 1.094 | -2.972 | 0.136 |
| H13 | 0.784 | 0.922 | -1.448 |
| H14 | -0.900 | 1.711 | 0.980 |
| H15 | 0.866 | 1.762 | 0.894 |
| H16 | -0.102 | 2.834 | -0.132 |

Bonds of each atom but hydrogen, with their lengths:
C1: O2 1.435, H10 1.087, H11 1.083, H12 1.086
O2: C1 1.435, C3 1.338
C3: O2 1.338, O4 1.202, C5 1.520
O4: C3 1.202
C5: C3 1.520, C6 1.525, N7 1.465, H13 1.086
C6: C5 1.525, H14 1.090, H15 1.089, H16 1.087
N7: C5 1.465, N8 1.238
N8: N7 1.238, N9 1.131
N9: N8 1.131

Double bonds: C3=O4, N7=N8, N8=N9

SMILES: COC(=O)[C@H](C)N=[N+]=[N-]

| atom | x (Å) | y (Å) | z (Å) |
| --- | --- | --- | --- |
| C1 | -0.013 | -2.370 | 0.924 |
| C2 | 0.003 | -1.099 | 1.333 |
| C3 | 0.909 | -0.631 | 2.435 |
| C4 | -0.867 | -0.068 | 0.689 |
| C5 | -0.206 | 1.181 | 0.154 |
| C6 | 0.608 | 1.017 | -1.148 |
| C7 | -0.190 | 0.209 | -2.167 |
| C8 | 1.957 | 0.346 | -0.897 |
| C9 | 0.860 | 2.417 | -1.704 |
| N10 | -2.138 | -0.133 | 0.567 |
| C11 | -2.898 | -1.261 | 1.072 |
| H12 | 0.631 | -3.111 | 1.379 |
| H13 | -0.656 | -2.697 | 0.118 |
| H14 | 1.678 | 0.043 | 2.054 |
| H15 | 1.402 | -1.477 | 2.911 |
| H16 | 0.347 | -0.084 | 3.193 |
| H17 | 0.444 | 1.618 | 0.918 |
| H18 | -1.016 | 1.887 | -0.033 |
| H19 | -1.182 | 0.638 | -2.316 |
| H20 | 0.328 | 0.194 | -3.127 |
| H21 | -0.322 | -0.824 | -1.839 |
| H22 | 1.841 | -0.659 | -0.494 |
| H23 | 2.515 | 0.268 | -1.832 |
| H24 | 2.558 | 0.931 | -0.199 |
| H25 | 1.463 | 2.367 | -2.613 |
| H26 | 1.394 | 3.034 | -0.979 |
| H27 | -0.080 | 2.915 | -1.946 |
| H28 | -3.830 | -0.879 | 1.482 |
| H29 | -3.157 | -1.916 | 0.239 |
| H30 | -2.381 | -1.855 | 1.828 |

Bonds of each atom but hydrogen, with their lengths:
C1: C2 1.335, H12 1.082, H13 1.082
C2: C1 1.335, C3 1.501, C4 1.495
C3: C2 1.501, H14 1.091, H15 1.089, H16 1.091
C4: C2 1.495, C5 1.511, N10 1.278
C5: C4 1.511, C6 1.544, H17 1.094, H18 1.091
C6: C5 1.544, C7 1.526, C8 1.527, C9 1.527
C7: C6 1.526, H19 1.091, H20 1.091, H21 1.092
C8: C6 1.527, H22 1.089, H23 1.092, H24 1.091
C9: C6 1.527, H25 1.092, H26 1.092, H27 1.091
N10: C4 1.278, C11 1.451
C11: N10 1.451, H28 1.087, H29 1.091, H30 1.092

Double bonds: C1=C2, C4=N10

SMILES: C=C(C)/C(CC(C)(C)C)=N\C

| atom | x (Å) | y (Å) | z (Å) |
| --- | --- | --- | --- |
| C1 | -1.209 | 1.295 | -1.970 |
| C2 | -0.599 | 1.298 | -0.932 |
| C3 | 0.144 | 1.288 | 0.324 |
| C4 | 0.581 | -0.085 | 0.806 |
| O5 | 1.344 | -0.190 | 1.740 |
| C6 | 0.039 | -1.317 | 0.128 |
| O7 | 0.510 | -2.479 | 0.740 |
| H8 | -1.746 | 1.298 | -2.886 |
| H9 | 1.039 | 1.905 | 0.249 |
| H10 | -0.464 | 1.719 | 1.121 |
| H11 | 0.325 | -1.278 | -0.928 |
| H12 | -1.055 | -1.268 | 0.155 |
| H13 | 1.092 | -2.185 | 1.455 |

Bonds of each atom but hydrogen, with their lengths:
C1: C2 1.204, H8 1.062
C2: C1 1.204, C3 1.459
C3: C2 1.459, C4 1.519, H9 1.090, H10 1.091
C4: C3 1.519, O5 1.211, C6 1.507
O5: C4 1.211
C6: C4 1.507, O7 1.395, H11 1.095, H12 1.095
O7: C6 1.395, H13 0.968

Double bond: C4=O5
Triple bond: C1#C2

SMILES: C#CCC(=O)CO

| atom | x (Å) | y (Å) | z (Å) |
| --- | --- | --- | --- |
| C1 | -1.053 | -0.920 | 0.622 |
| O2 | -0.444 | 0.295 | 1.012 |
| C3 | 0.130 | 0.965 | -0.083 |
| C4 | 1.371 | 0.280 | -0.586 |
| S5 | 1.840 | 0.233 | -2.127 |
| H6 | -1.507 | -1.348 | 1.510 |
| H7 | -0.323 | -1.626 | 0.216 |
| H8 | -1.824 | -0.743 | -0.133 |
| H9 | 0.415 | 1.956 | 0.277 |
| H10 | -0.583 | 1.087 | -0.904 |
| H11 | 1.977 | -0.179 | 0.195 |

Bonds of each atom but hydrogen, with their lengths:
C1: O2 1.414, H6 1.085, H7 1.094, H8 1.094
O2: C1 1.414, C3 1.406
C3: O2 1.406, C4 1.504, H9 1.092, H10 1.094
C4: C3 1.504, S5 1.611, H11 1.090
S5: C4 1.611

Double bond: C4=S5

SMILES: COCC=S

| atom | x (Å) | y (Å) | z (Å) |
| --- | --- | --- | --- |
| O1 | 2.652 | 1.903 | 2.025 |
| C2 | 2.199 | 1.976 | 0.910 |
| C3 | 1.540 | 0.817 | 0.203 |
| C4 | 1.370 | -0.459 | 1.017 |
| C5 | 0.118 | -1.122 | 0.429 |
| C6 | -0.819 | 0.043 | 0.119 |
| C7 | -1.843 | -0.164 | -0.961 |
| C8 | -2.385 | -1.482 | -1.275 |
| O9 | -1.397 | -0.876 | -2.116 |
| C10 | 0.124 | 1.190 | -0.240 |
| O11 | -0.191 | 2.219 | -0.780 |
| H12 | 2.222 | 2.919 | 0.341 |
| H13 | 2.098 | 0.642 | -0.724 |
| H14 | 2.245 | -1.102 | 0.978 |
| H15 | 1.210 | -0.188 | 2.061 |
| H16 | -0.322 | -1.846 | 1.110 |
| H17 | 0.364 | -1.633 | -0.504 |
| H18 | -1.338 | 0.360 | 1.032 |
| H19 | -2.440 | 0.710 | -1.193 |
| H20 | -3.369 | -1.564 | -1.715 |
| H21 | -2.038 | -2.344 | -0.719 |

Bonds of each atom but hydrogen, with their lengths:
O1: C2 1.206
C2: O1 1.206, C3 1.509, H12 1.102
C3: C2 1.509, C4 1.523, C10 1.530, H13 1.096
C4: C3 1.523, C5 1.534, H14 1.087, H15 1.090
C5: C4 1.534, C6 1.527, H16 1.087, H17 1.092
C6: C5 1.527, C7 1.503, C10 1.528, H18 1.097
C7: C6 1.503, C8 1.459, O9 1.428, H19 1.084
C8: C7 1.459, O9 1.432, H20 1.081, H21 1.083
O9: C7 1.428, C8 1.432
C10: C3 1.530, C6 1.528, O11 1.204
O11: C10 1.204

Double bonds: O1=C2, C10=O11

SMILES: O=C[C@H]1CC[C@H]([C@@H]2CO2)C1=O

| atom | x (Å) | y (Å) | z (Å) |
| --- | --- | --- | --- |
| C1 | 2.170 | 2.510 | 0.808 |
| C2 | 1.931 | 1.077 | 1.177 |
| O3 | 2.782 | 0.229 | 1.274 |
| O4 | 0.624 | 0.850 | 1.394 |
| C5 | 0.270 | -0.509 | 1.736 |
| C6 | -1.182 | -0.462 | 2.172 |
| C7 | -1.942 | -0.296 | 0.854 |
| C8 | -1.119 | -1.079 | -0.177 |
| O9 | -0.970 | -0.240 | -1.341 |
| C10 | -0.535 | -0.867 | -2.449 |
| C11 | -0.420 | 0.093 | -3.597 |
| O12 | -0.280 | -2.043 | -2.494 |
| C13 | 0.233 | -1.381 | 0.488 |
| H14 | 3.229 | 2.666 | 0.632 |
| H15 | 1.599 | 2.756 | -0.085 |
| H16 | 1.825 | 3.159 | 1.611 |
| H17 | 0.964 | -0.868 | 2.492 |
| H18 | -1.429 | -1.413 | 2.647 |
| H19 | -1.376 | 0.337 | 2.886 |
| H20 | -1.946 | 0.751 | 0.558 |
| H21 | -2.973 | -0.637 | 0.908 |
| H22 | -1.606 | -1.997 | -0.499 |
| H23 | 0.233 | 0.918 | -3.322 |
| H24 | -0.024 | -0.426 | -4.462 |
| H25 | -1.399 | 0.507 | -3.825 |
| H26 | 0.267 | -2.428 | 0.789 |
| H27 | 1.074 | -1.208 | -0.177 |

Bonds of each atom but hydrogen, with their lengths:
C1: C2 1.499, H14 1.085, H15 1.088, H16 1.089
C2: C1 1.499, O3 1.205, O4 1.344
O3: C2 1.205
O4: C2 1.344, C5 1.445
C5: O4 1.445, C6 1.517, C13 1.523, H17 1.087
C6: C5 1.517, C7 1.530, H18 1.091, H19 1.089
C7: C6 1.530, C8 1.534, H20 1.088, H21 1.087
C8: C7 1.534, O9 1.443, C13 1.537, H22 1.088
O9: C8 1.443, C10 1.345
C10: O9 1.345, C11 1.501, O12 1.204
C11: C10 1.501, H23 1.088, H24 1.084, H25 1.087
O12: C10 1.204
C13: C5 1.523, C8 1.537, H26 1.090, H27 1.086

Double bonds: C2=O3, C10=O12

SMILES: CC(=O)O[C@H]1CC[C@@H](OC(C)=O)C1